Enthalpies of homolysis of N=C=NCC(F)(F)F (calculated, gas phase, 298.15 K, machine-learned potential, ±0.5 kcal/mol):

bond,radicals formed,enthalpy of homolysis (kcal/mol)
C-N,[N]=C=N + [CH2]C(F)(F)F,74.5
N-H,[N]=C=NCC(F)(F)F + [H],91.0
C-C,[CH2]N=C=N + F[C](F)F,91.0
C-H,N=C=N[CH]C(F)(F)F + [H],93.5
C-F,N=C=NC[C](F)F + [F],127.0